Relaxed molecules, calculated positions (Å). Atoms in the order of the SMILES, hydrogens last

atom x y z
N1 3.114 -1.703 -3.532
C2 2.525 -1.446 -2.567
C3 1.815 -1.141 -1.368
C4 0.761 -0.309 -1.373
C5 -0.039 0.078 -0.215
C6 -1.120 0.943 -0.411
C7 -1.923 1.348 0.647
C8 -1.628 0.874 1.910
F9 -2.391 1.255 2.943
C10 -0.564 0.017 2.150
C11 0.225 -0.377 1.083
H12 2.177 -1.616 -0.468
H13 0.462 0.125 -2.321
H14 -1.335 1.304 -1.408
H15 -2.760 2.014 0.504
H16 -0.371 -0.324 3.156
H17 1.054 -1.044 1.270

SMILES: N#C/C=C/c1ccc(F)cc1

atom x y z
O1 -0.052 -0.745 -2.514
C2 -1.166 -0.393 -1.771
F3 -2.299 -0.525 -2.558
C4 -1.146 1.011 -1.261
C5 -0.567 1.407 -0.119
C6 0.177 0.575 0.816
C7 0.877 -0.594 0.616
C8 1.471 -1.088 1.805
C9 1.224 -0.291 2.888
S10 0.272 1.062 2.468
H11 0.179 -0.009 -3.086
H12 -1.247 -1.126 -0.971
H13 -1.670 1.734 -1.872
H14 -0.666 2.450 0.157
H15 0.997 -1.048 -0.355
H16 2.064 -1.988 1.853
H17 1.551 -0.432 3.905

SMILES: O[C@H](F)/C=C\c1cccs1

atom x y z
O1 -1.684 1.706 0.677
C2 -0.349 2.186 0.838
C3 0.543 1.014 1.183
C4 0.731 0.009 0.066
C5 1.605 -1.232 0.358
C6 0.655 -2.063 -0.527
C7 -0.407 -0.964 -0.330
C8 -1.364 -0.636 -1.449
Cl9 -0.521 -0.158 -2.961
H10 -2.254 2.458 0.514
H11 -0.312 2.929 1.638
H12 -0.002 2.657 -0.086
H13 1.523 1.413 1.459
H14 0.141 0.514 2.069
H15 1.097 0.509 -0.833
H16 2.657 -1.187 0.081
H17 1.522 -1.519 1.408
H18 0.405 -3.073 -0.207
H19 0.998 -2.085 -1.561
H20 -1.015 -1.179 0.553
H21 -2.000 0.200 -1.180
H22 -1.971 -1.499 -1.709

SMILES: OCC[C@H]1CC[C@@H]1CCl

atom x y z
N1 -1.593 -0.445 1.900
C2 -0.312 -0.598 1.462
O3 0.452 -1.420 1.927
C4 0.065 0.328 0.334
C5 1.499 0.287 -0.222
C6 0.907 0.447 -1.644
C7 -0.408 -0.088 -1.071
Cl8 -1.946 0.589 -1.652
H9 -2.241 0.108 1.369
H10 -1.957 -1.137 2.529
H11 -0.257 1.349 0.538
H12 1.936 -0.695 -0.057
H13 2.184 1.055 0.124
H14 1.355 -0.106 -2.465
H15 0.805 1.496 -1.914
H16 -0.486 -1.169 -1.159

SMILES: NC(=O)[C@H]1CC[C@@H]1Cl